Conformers, computed (gas phase, atoms numbered as in the SMILES, hydrogens last, machine-learned potential, ±0.1 kcal/mol):

**O=C(O)C/C=C/C=N/CO**

conformer: shape | ΔE (kcal/mol)
1: O1-C2-O3-H11 0°; O1-C2-C4-C5 -15°; C2-C4-C5-C6 -133°; C5-C6-C7-N8 180°; C7-N8-C9-O10 128° | 0.00
2: O1-C2-O3-H11 0°; O1-C2-C4-C5 12°; C2-C4-C5-C6 133°; C5-C6-C7-N8 -179°; C7-N8-C9-O10 128° | 0.07
3: O1-C2-O3-H11 0°; O1-C2-C4-C5 9°; C2-C4-C5-C6 132°; C5-C6-C7-N8 -180°; C7-N8-C9-O10 -1° | 0.35
4: O1-C2-O3-H11 0°; O1-C2-C4-C5 -128°; C2-C4-C5-C6 120°; C5-C6-C7-N8 -180°; C7-N8-C9-O10 125° | 0.60

**O=C(O)C/C=C/C=N\CO**

1: O1-C2-O3-H11 0°; O1-C2-C4-C5 14°; C2-C4-C5-C6 133°; C5-C6-C7-N8 -179°; C7-N8-C9-O10 171° | 0.00
2: O1-C2-O3-H11 0°; O1-C2-C4-C5 -127°; C2-C4-C5-C6 119°; C5-C6-C7-N8 178°; C7-N8-C9-O10 171° | 0.50
3: O1-C2-O3-H11 0°; O1-C2-C4-C5 11°; C2-C4-C5-C6 130°; C5-C6-C7-N8 178°; C7-N8-C9-O10 64° | 1.08
4: O1-C2-O3-H11 0°; O1-C2-C4-C5 -127°; C2-C4-C5-C6 121°; C5-C6-C7-N8 -177°; C7-N8-C9-O10 -63° | 1.64

**O=C(O)C/C=C\C=N\CO**

1: O1-C2-O3-H11 -180°; O1-C2-C4-C5 105°; C2-C4-C5-C6 95°; C5-C6-C7-N8 -32°; C7-N8-C9-O10 -1°; hydrogen bond O3-H···N8 1.78 Å | 0.00
2: O1-C2-O3-H11 179°; O1-C2-C4-C5 -105°; C2-C4-C5-C6 -95°; C5-C6-C7-N8 32°; C7-N8-C9-O10 123°; hydrogen bond O3-H···N8 1.77 Å | 0.09
3: O1-C2-O3-H11 -179°; O1-C2-C4-C5 105°; C2-C4-C5-C6 95°; C5-C6-C7-N8 -31°; C7-N8-C9-O10 122°; hydrogen bond O3-H···N8 1.77 Å | 0.19

**C=Cc1ccc(Cc2ccccc2)cc1**

1: C1-C2-C3-C4 -3°; C5-C6-C7-C8 56°; C6-C7-C8-C9 61° | 0.00
2: C1-C2-C3-C4 174°; C5-C6-C7-C8 114°; C6-C7-C8-C9 131° | 0.02
3: C1-C2-C3-C4 -168°; C5-C6-C7-C8 -113°; C6-C7-C8-C9 62° | 0.08
4: C1-C2-C3-C4 167°; C5-C6-C7-C8 59°; C6-C7-C8-C9 64° | 0.13

**NC(=O)C=C=CCF**

1: H9-N1-C2-O3 4°; N1-C2-C4-C5 0°; C5-C6-C7-F8 -116° | 0.00
2: H9-N1-C2-O3 -9°; N1-C2-C4-C5 2°; C5-C6-C7-F8 121° | 0.64
3: H9-N1-C2-O3 -175°; N1-C2-C4-C5 178°; C5-C6-C7-F8 121° | 1.87

**C=C/C=C/Oc1ccccc1**

1: C1-C2-C3-C4 -180°; C3-C4-O5-C6 -154°; C4-O5-C6-C7 29° | 0.00
2: C1-C2-C3-C4 -180°; C3-C4-O5-C6 -1°; C4-O5-C6-C7 -89° | 0.56
3: C1-C2-C3-C4 36°; C3-C4-O5-C6 -150°; C4-O5-C6-C7 28° | 2.64
4: C1-C2-C3-C4 37°; C3-C4-O5-C6 5°; C4-O5-C6-C7 81° | 3.50